Relaxed molecules, computed positions (Å). Atoms in the order of the SMILES, hydrogens last

{"atoms": ["C", "P", "C", "C", "C", "C", "C", "N", "O", "O", "C", "H", "H", "H", "H", "H", "H", "H", "H", "H", "H", "H", "H", "H", "H"],
 "positions": [[-0.68, 2.73, -0.6], [-1.53, 1.11, -0.77], [-1.32, 0.87, -2.58], [-0.19, 0.01, -0.17], [-0.5, -1.48, -0.31], [0.53, -2.16, 0.6], [0.74, -1.16, 1.77], [2.21, -0.96, 1.97], [2.81, -0.3, 1.14], [2.72, -1.5, 2.95], [0.06, 0.15, 1.34], [0.32, 2.72, -1.03], [-0.62, 3.01, 0.45], [-1.27, 3.5, -1.11], [-0.28, 1.0, -2.89], [-1.93, 1.6, -3.11], [-1.66, -0.12, -2.87], [0.74, 0.23, -0.7], [-1.52, -1.67, 0.05], [-0.44, -1.84, -1.33], [0.21, -3.14, 0.96], [1.46, -2.28, 0.07], [0.38, -1.54, 2.72], [-0.9, 0.21, 1.86], [0.65, 1.02, 1.6]]}

SMILES: CP(C)[C@@H]1CC[C@@H]([N+](=O)[O-])C1

{"atoms": ["N", "C", "C", "N", "C", "C", "O", "H", "H", "H", "H", "H", "H", "H", "H"],
 "positions": [[1.5, 0.01, 1.43], [0.09, -0.31, 1.21], [-0.54, 0.77, 0.37], [-1.77, 0.52, -0.37], [-0.53, 0.71, -1.13], [0.07, -0.46, -1.8], [-0.28, -1.6, -1.6], [1.9, -0.59, 2.14], [2.03, -0.15, 0.58], [-0.41, -0.3, 2.18], [-0.08, -1.28, 0.76], [-0.47, 1.76, 0.79], [-1.95, -0.48, -0.36], [-0.45, 1.64, -1.67], [0.88, -0.24, -2.51]]}

SMILES: NC[C@@H]1N[C@@H]1C=O

{"atoms": ["O", "C", "C", "C", "O", "N", "O", "O", "C", "C", "C", "C", "C", "O", "H", "H", "H", "H", "H", "H", "H"],
 "positions": [[2.63, 0.33, 0.58], [1.47, 0.45, 0.19], [0.35, 0.49, 1.13], [0.64, 0.38, 2.44], [1.81, 0.24, 2.99], [-0.46, 0.42, 3.45], [-0.14, 0.31, 4.61], [-1.59, 0.55, 3.01], [1.17, 0.6, -1.28], [-0.06, -0.1, -1.71], [-1.26, 0.32, -2.19], [-2.06, -0.85, -2.36], [-1.29, -1.89, -1.97], [-0.06, -1.45, -1.57], [-0.67, 0.59, 0.8], [2.44, 0.24, 2.22], [1.06, 1.67, -1.49], [2.05, 0.25, -1.83], [-1.54, 1.34, -2.39], [-3.07, -0.91, -2.72], [-1.44, -2.95, -1.92]]}

SMILES: O=C(/C=C(\O)[N+](=O)[O-])Cc1ccco1